Conformers of CC(C)c1cncc2ccnnc12 (calculated, gas phase, atoms numbered as in the SMILES, hydrogens last, machine-learned potential, ±0.1 kcal/mol)

conformer: shape | ΔE (kcal/mol)
1: C1-C2-C4-C5 117° | 0.00
2: C1-C2-C4-C5 62° | 0.34